Conformers (computed, isolated molecules, atoms numbered as in the SMILES, hydrogens last, machine-learned potential, ±0.4 kJ/mol)

O=C(O)CC(=O)C[C@@H](O)c1ccc([N+](=O)[O-])cc1

conformer,shape,ΔE (kJ/mol)
1,O1-C2-O3-H19 0°; O1-C2-C4-C5 9°; C2-C4-C5-O6 106°; C4-C5-C7-C8 166°; C5-C7-C8-O9 64°; hydrogen bond O9-H···O6 2.06 Å,0.00
2,O1-C2-O3-H19 0°; O1-C2-C4-C5 7°; C2-C4-C5-O6 107°; C4-C5-C7-C8 160°; C5-C7-C8-O9 65°; hydrogen bond O9-H···O6 2.06 Å,0.08
3,O1-C2-O3-H19 0°; O1-C2-C4-C5 -47°; C2-C4-C5-O6 -109°; C4-C5-C7-C8 -164°; C5-C7-C8-O9 -65°; hydrogen bond O9-H···O6 2.08 Å,4.93
4,O1-C2-O3-H19 3°; O1-C2-C4-C5 -95°; C2-C4-C5-O6 -1°; C4-C5-C7-C8 174°; C5-C7-C8-O9 63°; hydrogen bond O9-H···O6 2.10 Å,5.64
5,O1-C2-O3-H19 0°; O1-C2-C4-C5 5°; C2-C4-C5-O6 121°; C4-C5-C7-C8 -118°; C5-C7-C8-O9 -65°; hydrogen bond O9-H···O6 1.98 Å,6.83

O=C(O)CC(=O)C[C@@H](O)c1cccs1

conformer,shape,ΔE (kJ/mol)
1,O1-C2-O3-H15 -1°; O1-C2-C4-C5 1°; C2-C4-C5-O6 122°; C4-C5-C7-C8 -116°; C5-C7-C8-O9 -64°; hydrogen bond O9-H···O6 1.98 Å,0.00
2,O1-C2-O3-H15 -178°; O1-C2-C4-C5 175°; C2-C4-C5-O6 4°; C4-C5-C7-C8 -106°; C5-C7-C8-O9 59°; hydrogen bond O3-H···O6 1.73 Å,1.17
3,O1-C2-O3-H15 0°; O1-C2-C4-C5 7°; C2-C4-C5-O6 116°; C4-C5-C7-C8 -102°; C5-C7-C8-O9 60°,2.37
4,O1-C2-O3-H15 -176°; O1-C2-C4-C5 168°; C2-C4-C5-O6 11°; C4-C5-C7-C8 -123°; C5-C7-C8-O9 -67°; hydrogen bond O3-H···O6 1.75 Å; hydrogen bond O9-H···O6 2.02 Å,3.19
5,O1-C2-O3-H15 -1°; O1-C2-C4-C5 3°; C2-C4-C5-O6 117°; C4-C5-C7-C8 -103°; C5-C7-C8-O9 62°,5.29